## Computed electron affinities of radicals (gas phase, 298.15 K, machine-learned potential, ±2 kJ/mol)

radical: anion, electron affinity (kJ/mol)
CC=C([O])CCC: CC=C([O-])CCC, 160
C=Cc1cc([NH])nc(C(C)C)c1: C=Cc1cc([NH-])nc(C(C)C)c1, 208
[CH2]C(=O)OC(C=C)C(F)(F)F: C=CC(OC([CH2-])=O)C(F)(F)F, 218
CC(=O)Nc1cscc1[O]: CC(=O)Nc1cscc1[O-], 228
[CH2]C(=O)Nc1cscc1O: [CH2-]C(=O)Nc1cscc1O, 245
NCC1=Cc2cccc(C3CC3)c2[N]1: NCc1cc2cccc(C3CC3)c2[n-]1, 248
CC(=O)[N]c1cscc1O: CC(=O)[N-]c1cscc1O, 285
NC1[N]C(=O)C1CCl: NC1[N-]C(=O)C1CCl, 309